# Computed conformers (isolated molecules, atoms numbered as in the SMILES, hydrogens last, from a machine-learned potential, ±0.4 kJ/mol)

## COc1ccc(C[C@@H](C=O)C(C)=O)cc1

conformer: shape | ΔE (kJ/mol)
1: C1-O2-C3-C4 0°; C5-C6-C7-C8 98°; C6-C7-C8-C9 -180°; C7-C8-C9-O10 -105°; C7-C8-C11-C12 114° | 0.00
2: C1-O2-C3-C4 180°; C5-C6-C7-C8 95°; C6-C7-C8-C9 -180°; C7-C8-C9-O10 -105°; C7-C8-C11-C12 114° | 0.63
3: C1-O2-C3-C4 0°; C5-C6-C7-C8 74°; C6-C7-C8-C9 64°; C7-C8-C9-O10 -155°; C7-C8-C11-C12 161° | 5.11
4: C1-O2-C3-C4 0°; C5-C6-C7-C8 126°; C6-C7-C8-C9 179°; C7-C8-C9-O10 8°; C7-C8-C11-C12 -36° | 6.86

## COc1ccc(C[C@@H](C=O)N(C)C)cc1

1: C1-O2-C3-C4 0°; C5-C6-C7-C8 -94°; C6-C7-C8-C9 79°; C7-C8-C9-O10 9°; C7-C8-N11-C12 76° | 0.00
2: C1-O2-C3-C4 180°; C5-C6-C7-C8 -65°; C6-C7-C8-C9 173°; C7-C8-C9-O10 -11°; C7-C8-N11-C12 81° | 2.08
3: C1-O2-C3-C4 0°; C5-C6-C7-C8 108°; C6-C7-C8-C9 -53°; C7-C8-C9-O10 -87°; C7-C8-N11-C12 60° | 5.56
4: C1-O2-C3-C4 -179°; C5-C6-C7-C8 -107°; C6-C7-C8-C9 -76°; C7-C8-C9-O10 -17°; C7-C8-N11-C12 61° | 6.94

## COc1ccc(C[C@@H](C=O)OC)cc1

1: C1-O2-C3-C4 -179°; C5-C6-C7-C8 -93°; C6-C7-C8-C9 172°; C7-C8-C9-O10 -84°; C7-C8-O11-C12 165° | 0.00
2: C1-O2-C3-C4 -180°; C5-C6-C7-C8 96°; C6-C7-C8-C9 -57°; C7-C8-C9-O10 -80°; C7-C8-O11-C12 167° | 0.79
3: C1-O2-C3-C4 -1°; C5-C6-C7-C8 81°; C6-C7-C8-C9 167°; C7-C8-C9-O10 117°; C7-C8-O11-C12 166° | 2.55
4: C1-O2-C3-C4 180°; C5-C6-C7-C8 79°; C6-C7-C8-C9 63°; C7-C8-C9-O10 -119°; C7-C8-O11-C12 168° | 2.56
5: C1-O2-C3-C4 0°; C5-C6-C7-C8 77°; C6-C7-C8-C9 61°; C7-C8-C9-O10 -121°; C7-C8-O11-C12 168° | 3.15